**Calculated proton affinities (isolated molecules, 298.15 K, ±0.6 kcal/mol)**

C=CC=C(C(=O)CC#N)c1ccc(OC)cc1:

ion formed,atom,proton affinity (kcal/mol)
C=CC=C(C(=[OH+])CC#N)c1ccc(OC)cc1,O,206.2
C=CC=C(C(=O)CC#[NH+])c1ccc(OC)cc1,N,197.5
C=CC=C(C(=O)CC#N)c1ccc([OH+]C)cc1,O,188.3

COC1CC(SC)CO1:

ion formed,atom,proton affinity (kcal/mol)
C[OH+]C1CC(SC)CO1,O,209.8
COC1CC([SH+]C)CO1,S,203.7
COC1CC(SC)C[OH+]1,O,202.8

CSc1cccnc1N:

ion formed,atom,proton affinity (kcal/mol)
CSc1ccc[nH+]c1N,N,227.3
CSc1cccnc1[NH3+],N,210.8
C[SH+]c1cccnc1N,S,196.3

CC(C)(C)COC(=O)c1cccc(S(C)(=O)=O)c1:

ion formed,atom,proton affinity (kcal/mol)
CC(C)(C)COC(=[OH+])c1cccc(S(C)(=O)=O)c1,O,201.0
CC(C)(C)COC(=O)c1cccc(S(C)(=O)=[OH+])c1,O,198.0
CC(C)(C)C[OH+]C(=O)c1cccc(S(C)(=O)=O)c1,O,183.2

C[Si](C)(C)C(=O)C(=O)S(C)(=O)=O:

ion formed,atom,proton affinity (kcal/mol)
C[Si](C)(C)C(=O)C(=O)S(C)(=O)=[OH+],O,198.8
C[Si](C)(C)C(=[OH+])C(=O)S(C)(=O)=O,O,195.6
C[Si](C)(C)C(=O)C(=[OH+])S(C)(=O)=O,O,183.7

CS(=O)(=O)C1CC(c2ccccc2)C(=O)O1:

ion formed,atom,proton affinity (kcal/mol)
CS(=O)(=O)C1CC(c2ccccc2)C(=[OH+])O1,O,199.3
CS(=O)(=[OH+])C1CC(c2ccccc2)C(=O)O1,O,194.9